## Deprotonation enthalpies of CSc1ccc(S(C)(=O)=O)cc1, calculated (isolated molecules, 298.15 K, ±2 kJ/mol)

ion formed	atom	deprotonation enthalpy (kJ/mol)
[CH2-]S(=O)(=O)c1ccc(SC)cc1	C	1514.8